Distorted molecules, calculated positions (Å) and forces (eV/Å, ±0.009). Atoms in the order of the SMILES, hydrogens last

CN(C)C(=O)CCC(=O)[S@@](C)=O

Energy above the relaxed shape: 2.799 eV

| atom | x (Å) | y (Å) | z (Å) | Fx (eV/Å) | Fy (eV/Å) | Fz (eV/Å) |
| --- | --- | --- | --- | --- | --- | --- |
| C1 | -2.951 | -0.350 | 0.903 | 0.988 | -8.018 | -1.069 |
| N2 | -1.916 | -0.778 | -0.117 | -2.393 | 2.768 | 2.188 |
| C3 | -2.177 | -2.024 | -0.713 | 3.575 | -0.792 | 0.009 |
| C4 | -0.714 | -0.072 | -0.245 | -11.909 | 1.088 | 6.260 |
| O5 | 0.067 | -0.476 | -0.898 | 11.040 | -4.603 | -8.407 |
| C6 | -0.668 | 1.143 | 0.511 | 2.341 | 2.762 | 2.760 |
| C7 | 0.731 | 1.738 | 0.220 | -0.598 | 1.512 | 4.334 |
| C8 | 1.849 | 0.852 | 0.778 | -0.521 | 7.590 | -9.089 |
| O9 | 1.779 | 0.163 | 1.629 | -0.691 | -7.386 | 9.073 |
| S10 | 3.427 | 1.117 | -0.101 | 1.016 | -0.099 | -0.487 |
| C11 | 3.341 | -0.496 | -0.895 | 2.733 | 0.252 | 1.543 |
| O12 | 3.238 | 2.144 | -1.149 | -0.122 | 0.256 | -0.062 |
| H13 | -2.948 | 0.592 | 1.106 | -0.095 | 5.685 | 0.948 |
| H14 | -3.904 | -0.744 | 0.525 | 0.103 | 0.637 | 0.101 |
| H15 | -2.776 | -0.954 | 1.859 | -0.125 | 0.871 | -0.964 |
| H16 | -3.090 | -2.179 | -1.194 | -1.535 | 0.207 | -0.559 |
| H17 | -1.945 | -2.805 | -0.007 | -0.582 | -0.657 | 0.524 |
| H18 | -1.341 | -2.155 | -1.405 | -0.372 | -0.086 | -0.533 |
| H19 | -0.645 | 0.929 | 1.644 | -0.585 | 0.274 | -1.678 |
| H20 | -1.399 | 1.918 | 0.251 | -0.105 | -0.567 | 0.212 |
| H21 | 0.872 | 2.028 | -0.741 | 0.547 | 0.407 | -2.958 |
| H22 | 0.827 | 2.750 | 0.805 | -0.082 | -1.704 | -0.799 |
| H23 | 3.394 | -1.208 | -0.097 | -0.288 | -0.518 | 0.631 |
| H24 | 2.489 | -0.613 | -1.447 | -2.016 | -0.148 | -1.570 |
| H25 | 4.291 | -0.634 | -1.413 | -0.326 | 0.272 | -0.411 |

C=C(C)[C@@H](O)/C=C\C(=O)Cc1ccccc1

Energy above the relaxed shape: 0.679 eV

| atom | x (Å) | y (Å) | z (Å) | Fx (eV/Å) | Fy (eV/Å) | Fz (eV/Å) |
| --- | --- | --- | --- | --- | --- | --- |
| C1 | -4.428 | -0.761 | 0.976 | -0.019 | -0.004 | 0.025 |
| C2 | -3.099 | -0.670 | 0.995 | 0.013 | 0.004 | -0.018 |
| C3 | -2.278 | -0.862 | 2.235 | 0.004 | 0.021 | -0.006 |
| C4 | -2.307 | -0.370 | -0.248 | 0.016 | 0.000 | 0.001 |
| O5 | -3.149 | -0.362 | -1.383 | -0.004 | 0.001 | 0.002 |
| C6 | -1.596 | 0.963 | -0.113 | 0.004 | 0.015 | 0.003 |
| C7 | -0.548 | 1.356 | -0.850 | -0.021 | -0.007 | 0.009 |
| C8 | 0.062 | 0.534 | -1.917 | -0.021 | -0.020 | -0.009 |
| O9 | -0.559 | -0.326 | -2.522 | 0.029 | 0.031 | 0.019 |
| C10 | 1.527 | 0.788 | -2.205 | 0.008 | 0.032 | 0.005 |
| C11 | 2.353 | 0.398 | -1.003 | 0.263 | -0.029 | 0.357 |
| C12 | 2.381 | -0.935 | -0.591 | -0.031 | -0.012 | -0.033 |
| C13 | 3.105 | -1.310 | 0.533 | 0.043 | 0.409 | -0.053 |
| C14 | 3.809 | -0.355 | 1.261 | 0.765 | 2.330 | 0.428 |
| C15 | 3.851 | 1.063 | 0.924 | -5.676 | -7.761 | -5.812 |
| C16 | 3.058 | 1.348 | -0.269 | 1.453 | 0.658 | 1.861 |
| H17 | -4.975 | -0.976 | 1.884 | 0.001 | 0.000 | -0.003 |
| H18 | -4.980 | -0.632 | 0.059 | 0.003 | 0.002 | -0.008 |
| H19 | -2.915 | -1.049 | 3.096 | -0.002 | -0.002 | 0.007 |
| H20 | -1.662 | 0.015 | 2.448 | -0.012 | -0.014 | -0.003 |
| H21 | -1.596 | -1.705 | 2.118 | 0.008 | -0.007 | 0.000 |
| H22 | -1.543 | -1.151 | -0.360 | -0.007 | 0.004 | 0.001 |
| H23 | -2.542 | -0.355 | -2.134 | 0.002 | -0.003 | 0.001 |
| H24 | -1.981 | 1.647 | 0.636 | 0.005 | -0.009 | -0.011 |
| H25 | -0.086 | 2.315 | -0.654 | 0.004 | -0.005 | -0.003 |
| H26 | 1.800 | 0.206 | -3.083 | 0.008 | 0.005 | 0.018 |
| H27 | 1.670 | 1.848 | -2.424 | -0.001 | -0.005 | -0.001 |
| H28 | 1.830 | -1.678 | -1.155 | 0.004 | -0.003 | 0.002 |
| H29 | 3.120 | -2.346 | 0.842 | 0.041 | 0.066 | 0.033 |
| H30 | 4.373 | -0.647 | 2.136 | -0.025 | -0.242 | 0.030 |
| H31 | 4.331 | 1.720 | 1.416 | 3.284 | 4.490 | 3.365 |
| H32 | 3.042 | 2.383 | -0.582 | -0.136 | 0.055 | -0.205 |